# Calculated vibrations of CC(C)(C)Sc1cc(Br)ccc1Cl, C10H12BrClS (isolated molecules, harmonic)

Vibrational wavenumbers, cm⁻¹: 35, 52, 78, 93, 155, 185, 208, 236, 262, 272, 284, 301, 305, 312, 364, 382, 393, 415, 456, 479, 544, 560, 596, 682, 721, 808, 830, 832, 914, 948, 954, 969, 972, 1048, 1050, 1057, 1107, 1145, 1161, 1202, 1257, 1262, 1268, 1278, 1389, 1401, 1403, 1428, 1479, 1480, 1489, 1492, 1504, 1506, 1521, 1589, 1608, 3026, 3029, 3033, 3099, 3103, 3111, 3120, 3123, 3130, 3206, 3213, 3220
Zero-point energy: 121.7 kcal/mol
Entropy at 298.15 K (vibrations below 60 cm^-1 counted as 60): 501.3 J/(mol K)
Rotational constants (GHz): 0.702, 0.266, 0.210